Tautomers, computed (gas phase, 298.15 K, ±0.02 eV):

{"tautomer_a": "C=C(O)Oc1cc(F)ccn1", "tautomer_b": "CC(=O)Oc1cc(F)ccn1", "delta_h_a_to_b_ev": -0.884, "delta_g_a_to_b_ev": -0.933}
{"tautomer_a": "C=C(O)Oc1cc(N)ccn1", "tautomer_b": "CC(=O)Oc1cc(N)ccn1", "delta_h_a_to_b_ev": -0.855, "delta_g_a_to_b_ev": -0.906}
{"tautomer_a": "CC(=O)Oc1cc(=N)cc[nH]1", "tautomer_b": "CC(=O)Oc1cc(N)ccn1", "delta_h_a_to_b_ev": -0.806, "delta_g_a_to_b_ev": -0.817}
{"tautomer_a": "C=C(O)Oc1cc(=N)cc[nH]1", "tautomer_b": "CC(=O)Oc1cc(N)ccn1", "delta_h_a_to_b_ev": -1.891, "delta_g_a_to_b_ev": -1.906}
{"tautomer_a": "CC(=O)OC1=NC=CC(=S)C1", "tautomer_b": "CC(=O)Oc1cc(S)ccn1", "delta_h_a_to_b_ev": -0.952, "delta_g_a_to_b_ev": -0.944}
{"tautomer_a": "C=C(O)OC1=NC=CC(=S)C1", "tautomer_b": "CC(=O)Oc1cc(S)ccn1", "delta_h_a_to_b_ev": -1.772, "delta_g_a_to_b_ev": -1.814}
{"tautomer_a": "CC(=O)Oc1cc(=S)cc[nH]1", "tautomer_b": "CC(=O)Oc1cc(S)ccn1", "delta_h_a_to_b_ev": -0.363, "delta_g_a_to_b_ev": -0.392}
{"tautomer_a": "C=C(O)Oc1cc(S)ccn1", "tautomer_b": "CC(=O)Oc1cc(S)ccn1", "delta_h_a_to_b_ev": -0.880, "delta_g_a_to_b_ev": -0.930}
{"tautomer_a": "C=C(O)Oc1cc([N+](=O)[O-])ccn1", "tautomer_b": "CC(=O)Oc1cc([N+](=O)[O-])ccn1", "delta_h_a_to_b_ev": -0.916, "delta_g_a_to_b_ev": -0.965}